Heats of reaction, calculated (gas phase, 298.15 K, ±3 kJ/mol)

reaction	type	heat of reaction (kJ/mol)	ΔG (kJ/mol)	log10 K
O=[N+]([O-])c1ncc(B(O)O)[nH]1 + O ⇌ OB(O)c1cnc[nH]1 + O[N+](=O)[O-]	reverse of the nitration of the aromatic ring with nitric acid	106.8	101.2	-17.7
OB(O)c1cnc(Cl)[nH]1 + Cl ⇌ OB(O)c1cnc[nH]1 + ClCl	reverse of the chlorination of the aromatic ring	114.4	112.7	-19.7
O=[N+]([O-])c1nc[nH]c1B(O)O + O ⇌ OB(O)c1cnc[nH]1 + O[N+](=O)[O-]	reverse of the nitration of the aromatic ring with nitric acid	137.6	128.3	-22.5
OB(O)c1[nH]cnc1Cl + Cl ⇌ OB(O)c1cnc[nH]1 + ClCl	reverse of the chlorination of the aromatic ring	128.4	124.9	-21.9
C=Cc1cnc[nH]1 + O ⇌ OCCc1cnc[nH]1	reverse of the loss of water	-32.8	14.0	-2.5
OCC(Cl)c1cnc[nH]1 + Cl ⇌ OCCc1cnc[nH]1 + ClCl	reverse of the chlorination of a saturated carbon	127.0	122.9	-21.5
CCc1cnc[nH]1 + CO ⇌ OCCc1cnc[nH]1 + C	reverse of the exchange of groups with methane	-34.9	-24.5	4.3
OCCc1cnc(Cl)[nH]1 + Cl ⇌ OCCc1cnc[nH]1 + ClCl	reverse of the chlorination of the aromatic ring	116.8	114.9	-20.1
CCO + Cc1cnc[nH]1 ⇌ OCCc1cnc[nH]1 + C	reverse of the exchange of groups with methane	-20.6	-10.2	1.8
OCCc1[nH]cnc1Cl + Cl ⇌ OCCc1cnc[nH]1 + ClCl	reverse of the chlorination of the aromatic ring	121.8	119.5	-20.9
O=[N+]([O-])c1nc[nH]c1CCO + O ⇌ OCCc1cnc[nH]1 + O[N+](=O)[O-]	reverse of the nitration of the aromatic ring with nitric acid	125.0	117.8	-20.6
OC(Cl)Cc1cnc[nH]1 + Cl ⇌ OCCc1cnc[nH]1 + ClCl	reverse of the chlorination of a saturated carbon	144.0	140.3	-24.6
O=[N+]([O-])c1ncc(O)[nH]1 + O ⇌ Oc1cnc[nH]1 + O[N+](=O)[O-]	reverse of the nitration of the aromatic ring with nitric acid	115.1	108.7	-19.0
O=[N+]([O-])c1nc[nH]c1O + O ⇌ Oc1cnc[nH]1 + O[N+](=O)[O-]	reverse of the nitration of the aromatic ring with nitric acid	149.3	139.9	-24.5
Oc1cnc(Cl)[nH]1 + Cl ⇌ Oc1cnc[nH]1 + ClCl	reverse of the chlorination of the aromatic ring	114.2	112.6	-19.7
Oc1[nH]cnc1Cl + Cl ⇌ Oc1cnc[nH]1 + ClCl	reverse of the chlorination of the aromatic ring	120.0	117.5	-20.6